Calculated geometry and vibrations of CCO[C@H]1CCC[C@]2(C(=O)OC3CCC3)CCCS[C@H]2N1CN, C17H30N2O3S (gas phase, Å, at the energy minimum):

Vibrational wavenumbers, cm⁻¹: 31, 43, 56, 65, 75, 84, 103, 112, 118, 130, 142, 155, 176, 198, 212, 214, 248, 254, 259, 278, 286, 293, 322, 333, 341, 352, 370, 383, 395, 432, 462, 469, 495, 531, 552, 578, 634, 642, 676, 706, 758, 765, 776, 790, 800, 815, 843, 856, 861, 863, 894, 906, 914, 924, 927, 950, 959, 963, 971, 981, 1004, 1021, 1032, 1063, 1065, 1088, 1091, 1100, 1110, 1116, 1125, 1139, 1149, 1159, 1159, 1166, 1187, 1196, 1206, 1212, 1219, 1248, 1250, 1253, 1253, 1260, 1269, 1275, 1285, 1294, 1305, 1310, 1315, 1320, 1346, 1367, 1371, 1380, 1390, 1390, 1397, 1399, 1404, 1416, 1427, 1438, 1462, 1467, 1473, 1475, 1479, 1482, 1484, 1490, 1493, 1494, 1503, 1507, 1519, 1524, 1535, 1643, 1762, 2919, 2966, 3011, 3017, 3017, 3023, 3026, 3029, 3033, 3045, 3045, 3054, 3067, 3070, 3072, 3074, 3078, 3080, 3086, 3090, 3102, 3103, 3116, 3121, 3130, 3132, 3139, 3149, 3493, 3587
Zero-point energy: 12.730 eV
Entropy at 298.15 K (vibrations below 60 cm^-1 counted as 60): 664.6 J/(mol K)
Rotational constants (GHz): 0.297, 0.237, 0.203

53
CCO[C@H]1CCC[C@]2(C(=O)OC3CCC3)CCCS[C@H]2N1CN C17H30N2O3S
H 0.34 -0.39 -3.94
H -2.25 3.77 0.17
S -2.10 1.43 0.21
H -0.76 -1.34 -1.61
C -0.37 -2.29 -1.25
C 0.52 2.36 1.70
H -1.39 0.73 2.36
C 0.59 -2.91 -2.24
H 0.54 0.31 3.44
O 2.48 0.58 0.14
H -0.01 4.34 1.11
H 2.09 0.71 2.71
C -1.72 3.08 0.81
H -0.40 1.13 -3.36
C 2.04 1.92 -2.72
H 1.46 2.79 -2.39
N -1.45 -0.93 1.06
C 1.52 -1.32 2.42
H 0.11 -3.03 -3.21
H 2.39 0.91 -4.63
H 2.15 -1.47 1.54
O 0.58 0.70 -1.03
C -1.05 0.44 1.35
H 1.28 2.27 -4.83
H 0.14 2.48 2.72
H 1.58 2.61 1.72
H -3.75 -1.53 -0.08
C -0.54 -2.07 1.09
C 1.62 1.49 -4.15
H 0.93 -3.88 -1.89
C 1.17 0.16 2.55
H 3.09 2.06 -2.49
H 2.08 -0.18 -2.14
H -1.23 -2.96 -1.08
H 0.65 -3.27 2.36
C 0.54 0.59 -3.50
H -3.23 -0.32 1.90
C -2.74 -1.26 1.65
H -0.33 -2.10 3.21
O 0.32 -2.09 -0.02
C 0.44 0.83 1.37
H -1.22 -2.92 1.02
H 1.47 -2.28 -2.37
H -2.62 -1.84 2.58
H 2.11 -1.59 3.29
H 0.14 3.22 -0.25
C 1.27 0.65 0.11
C 0.31 -2.24 2.34
C -0.22 3.32 0.78
H -4.34 -2.42 1.16
N -3.49 -2.09 0.72
H -2.10 3.20 1.83
C 1.37 0.64 -2.22